Conformers (computed, gas phase, atoms numbered as in the SMILES, hydrogens last, ±0.1 kcal/mol)

**c1cc(CCCS[C@@]23CCC[C@H]2CCC3)nc(Oc2nnn[nH]2)n1**

conformer: shape, relative energy (kcal/mol)
1: C2-C3-C4-C5 -120°; C3-C4-C5-C6 53°; C4-C5-C6-S7 59°; C5-C6-S7-C8 -169°; C6-S7-C8-C9 76°; hydrogen bond N23-H···N24 2.10 Å, 0.00
2: C2-C3-C4-C5 -90°; C3-C4-C5-C6 -176°; C4-C5-C6-S7 59°; C5-C6-S7-C8 64°; C6-S7-C8-C9 54°; hydrogen bond N23-H···N16 2.14 Å, 0.51
3: C2-C3-C4-C5 94°; C3-C4-C5-C6 76°; C4-C5-C6-S7 -162°; C5-C6-S7-C8 109°; C6-S7-C8-C9 74°, 1.51
4: C2-C3-C4-C5 178°; C3-C4-C5-C6 -174°; C4-C5-C6-S7 61°; C5-C6-S7-C8 60°; C6-S7-C8-C9 49°; hydrogen bond N23-H···N24 2.10 Å, 2.38
5: C2-C3-C4-C5 -88°; C3-C4-C5-C6 179°; C4-C5-C6-S7 178°; C5-C6-S7-C8 60°; C6-S7-C8-C9 47°; hydrogen bond N23-H···N24 2.10 Å, 3.08

**c1cc(CCCS[C@@]23CCC[C@@H]2CCC3)nc(Oc2nnn[nH]2)n1**

1: C2-C3-C4-C5 -100°; C3-C4-C5-C6 -73°; C4-C5-C6-S7 -73°; C5-C6-S7-C8 151°; C6-S7-C8-C9 -73°; hydrogen bond N23-H···N24 2.11 Å, 0.00
2: C2-C3-C4-C5 -112°; C3-C4-C5-C6 54°; C4-C5-C6-S7 59°; C5-C6-S7-C8 -170°; C6-S7-C8-C9 68°; hydrogen bond N23-H···N16 2.09 Å, 0.35
3: C2-C3-C4-C5 -137°; C3-C4-C5-C6 45°; C4-C5-C6-S7 51°; C5-C6-S7-C8 -159°; C6-S7-C8-C9 -58°; hydrogen bond N23-H···N24 2.10 Å, 0.82
4: C2-C3-C4-C5 -77°; C3-C4-C5-C6 -55°; C4-C5-C6-S7 -54°; C5-C6-S7-C8 -61°; C6-S7-C8-C9 84°, 1.55
5: C2-C3-C4-C5 110°; C3-C4-C5-C6 -59°; C4-C5-C6-S7 -57°; C5-C6-S7-C8 -98°; C6-S7-C8-C9 -71°; hydrogen bond N23-H···N24 2.10 Å, 3.05

**CS[C@H]1CCCC[C@H]1C#N**

1: C1-S2-C3-C4 -41°; S2 on C3 equatorial; C9 on C8 axial, 0.00
2: C1-S2-C3-C4 172°; S2 on C3 equatorial; C9 on C8 axial, 0.13
3: C1-S2-C3-C4 79°; S2 on C3 axial; C9 on C8 equatorial, 1.57
4: C1-S2-C3-C4 -34°; S2 on C3 axial; C9 on C8 equatorial, 5.67
5: C1-S2-C3-C4 167°, 5.98

**CS[C@H]1CCCC[C@@H]1C#N**

1: C1-S2-C3-C4 147°; S2 on C3 equatorial; C9 on C8 equatorial, 0.00
2: C1-S2-C3-C4 -70°; S2 on C3 equatorial; C9 on C8 equatorial, 1.29
3: C1-S2-C3-C4 75°; S2 on C3 equatorial; C9 on C8 equatorial, 1.30
4: C1-S2-C3-C4 175°, 5.66
5: C1-S2-C3-C4 -73°, 7.19

**CC(=O)Oc1cscc1C(N)=O**

1: C1-C2-O4-C5 178°; C2-O4-C5-C6 -2°; C8-C9-C10-N11 -180°; C9-C10-N11-H18 0°, 0.00
2: C1-C2-O4-C5 -168°; C2-O4-C5-C6 -126°; C8-C9-C10-N11 31°; C9-C10-N11-H18 26°, 0.52
3: C1-C2-O4-C5 5°; C2-O4-C5-C6 -96°; C8-C9-C10-N11 -172°; C9-C10-N11-H18 174°, 2.91
4: C1-C2-O4-C5 -172°; C2-O4-C5-C6 -43°; C8-C9-C10-N11 -35°; C9-C10-N11-H18 -174°, 2.98

**NCSCC1CC1**

1: H8-N1-C2-S3 -60°; N1-C2-S3-C4 -86°; C2-S3-C4-C5 68°; S3-C4-C5-C6 -95°, 0.00
2: H8-N1-C2-S3 180°; N1-C2-S3-C4 60°; C2-S3-C4-C5 66°; S3-C4-C5-C6 -161°, 0.30
3: H8-N1-C2-S3 -65°; N1-C2-S3-C4 68°; C2-S3-C4-C5 175°; S3-C4-C5-C6 81°, 0.55
4: H8-N1-C2-S3 -52°; N1-C2-S3-C4 -70°; C2-S3-C4-C5 174°; S3-C4-C5-C6 80°, 0.65
5: H8-N1-C2-S3 -56°; N1-C2-S3-C4 175°; C2-S3-C4-C5 67°; S3-C4-C5-C6 -163°, 1.02